## Conformers, computed (isolated molecules, atoms numbered as in the SMILES, hydrogens last, ±0.1 kcal/mol)

### COCCC(=O)O/N=C\Br

| conformer | shape | energy above the lowest (kcal/mol) |
| --- | --- | --- |
| 1 | C1-O2-C3-C4 173°; O2-C3-C4-C5 -70°; C3-C4-C5-O6 -34°; C4-C5-O7-N8 176°; C5-O7-N8-C9 177° | 0.00 |
| 2 | C1-O2-C3-C4 179°; O2-C3-C4-C5 -180°; C3-C4-C5-O6 0°; C4-C5-O7-N8 180°; C5-O7-N8-C9 179° | 0.23 |
| 3 | C1-O2-C3-C4 174°; O2-C3-C4-C5 -59°; C3-C4-C5-O6 136°; C4-C5-O7-N8 -177°; C5-O7-N8-C9 -170° | 0.41 |
| 4 | C1-O2-C3-C4 -180°; O2-C3-C4-C5 179°; C3-C4-C5-O6 -78°; C4-C5-O7-N8 -178°; C5-O7-N8-C9 -180° | 1.16 |

18
COCCC(=O)O/N=C\Br conformer 1, 0.00 kcal/mol
C -0.193 3.109 0.457
O -0.511 1.739 0.371
C -0.524 1.296 -0.966
C -0.689 -0.205 -0.946
C 0.555 -0.873 -0.421
O 1.678 -0.512 -0.581
O 0.186 -2.015 0.259
N 1.289 -2.745 0.700
C 0.947 -3.759 1.376
Br -0.802 -4.295 1.804
H -0.225 3.385 1.506
H 0.808 3.303 0.062
H -0.915 3.716 -0.098
H 0.413 1.561 -1.465
H -1.353 1.759 -1.513
H -0.849 -0.578 -1.959
H -1.547 -0.492 -0.343
H 1.731 -4.394 1.757

18
COCCC(=O)O/N=C\Br conformer 2, 0.23 kcal/mol
C 3.467 -0.907 -0.785
O 2.423 -0.554 0.094
C 1.220 -0.338 -0.604
C 0.165 0.018 0.419
C -1.164 0.262 -0.235
O -1.413 0.201 -1.398
O -2.081 0.576 0.748
N -3.349 0.821 0.225
C -4.194 1.090 1.129
Br -3.883 1.174 2.979
H 3.652 -0.113 -1.515
H 3.232 -1.830 -1.324
H 4.360 -1.059 -0.186
H 1.335 0.471 -1.332
H 0.927 -1.236 -1.158
H 0.055 -0.782 1.150
H 0.454 0.911 0.974
H -5.206 1.296 0.819

18
COCCC(=O)O/N=C\Br conformer 3, 0.41 kcal/mol
C -1.652 1.063 -1.700
O -0.542 0.208 -1.549
C 0.554 0.876 -0.971
C 1.634 -0.154 -0.719
C 1.189 -1.268 0.193
O 1.393 -2.431 0.053
O 0.510 -0.716 1.264
N 0.116 -1.673 2.194
C -0.666 -1.191 3.064
Br -1.303 0.577 3.147
H -1.987 1.443 -0.730
H -2.449 0.482 -2.153
H -1.411 1.911 -2.347
H 0.253 1.356 -0.034
H 0.931 1.652 -1.647
H 1.951 -0.617 -1.650
H 2.498 0.329 -0.260
H -1.018 -1.847 3.845

18
COCCC(=O)O/N=C\Br conformer 4, 1.16 kcal/mol
C 3.218 -0.736 -0.897
O 1.927 -0.441 -1.381
C 0.952 -0.615 -0.383
C -0.396 -0.285 -1.003
C -1.483 -0.488 0.014
O -1.953 -1.527 0.356
O -1.836 0.742 0.538
N -2.806 0.631 1.534
C -3.128 1.760 2.010
Br -2.442 3.435 1.509
H 3.480 -0.088 -0.055
H 3.916 -0.565 -1.711
H 3.289 -1.779 -0.573
H 1.155 0.048 0.466
H 0.954 -1.647 -0.016
H -0.392 0.741 -1.362
H -0.582 -0.962 -1.833
H -3.874 1.778 2.788

### COCCC(=O)O/N=C/C(C)C

| conformer | shape | energy above the lowest (kcal/mol) |
| --- | --- | --- |
| 1 | C1-O2-C3-C4 174°; O2-C3-C4-C5 -68°; C3-C4-C5-O6 -42°; C4-C5-O7-N8 174°; C5-O7-N8-C9 166° | 0.00 |
| 2 | C1-O2-C3-C4 -180°; O2-C3-C4-C5 180°; C3-C4-C5-O6 0°; C4-C5-O7-N8 0°; C5-O7-N8-C9 180° | 0.03 |
| 3 | C1-O2-C3-C4 180°; O2-C3-C4-C5 -180°; C3-C4-C5-O6 1°; C4-C5-O7-N8 -180°; C5-O7-N8-C9 -180° | 0.10 |
| 4 | C1-O2-C3-C4 180°; O2-C3-C4-C5 -179°; C3-C4-C5-O6 2°; C4-C5-O7-N8 180°; C5-O7-N8-C9 179° | 0.20 |
| 5 | C1-O2-C3-C4 -172°; O2-C3-C4-C5 75°; C3-C4-C5-O6 12°; C4-C5-O7-N8 -3°; C5-O7-N8-C9 179° | 0.51 |

### COCCC(=O)O/N=C/C(F)(F)F

| conformer | shape | energy above the lowest (kcal/mol) |
| --- | --- | --- |
| 1 | C1-O2-C3-C4 174°; O2-C3-C4-C5 -69°; C3-C4-C5-O6 -39°; C4-C5-O7-N8 174°; C5-O7-N8-C9 174° | 0.00 |
| 2 | C1-O2-C3-C4 -171°; O2-C3-C4-C5 69°; C3-C4-C5-O6 30°; C4-C5-O7-N8 -178°; C5-O7-N8-C9 177° | 0.08 |
| 3 | C1-O2-C3-C4 -180°; O2-C3-C4-C5 -180°; C3-C4-C5-O6 1°; C4-C5-O7-N8 180°; C5-O7-N8-C9 -180° | 0.28 |
| 4 | C1-O2-C3-C4 -172°; O2-C3-C4-C5 74°; C3-C4-C5-O6 12°; C4-C5-O7-N8 -2°; C5-O7-N8-C9 -180° | 0.42 |
| 5 | C1-O2-C3-C4 -178°; O2-C3-C4-C5 180°; C3-C4-C5-O6 -85°; C4-C5-O7-N8 -177°; C5-O7-N8-C9 178° | 1.37 |

### COCCC(=O)O/N=C\C(F)(F)F

| conformer | shape | energy above the lowest (kcal/mol) |
| --- | --- | --- |
| 1 | C1-O2-C3-C4 179°; O2-C3-C4-C5 -180°; C3-C4-C5-O6 -3°; C4-C5-O7-N8 179°; C5-O7-N8-C9 178° | 0.00 |
| 2 | C1-O2-C3-C4 179°; O2-C3-C4-C5 -179°; C3-C4-C5-O6 75°; C4-C5-O7-N8 178°; C5-O7-N8-C9 -178° | 0.94 |
| 3 | C1-O2-C3-C4 173°; O2-C3-C4-C5 -74°; C3-C4-C5-O6 -14°; C4-C5-O7-N8 2°; C5-O7-N8-C9 -179° | 1.14 |

### COCCC(=O)O/N=C\C(F)F

| conformer | shape | energy above the lowest (kcal/mol) |
| --- | --- | --- |
| 1 | C1-O2-C3-C4 -175°; O2-C3-C4-C5 63°; C3-C4-C5-O6 63°; C4-C5-O7-N8 -177°; C5-O7-N8-C9 -160° | 0.00 |
| 2 | C1-O2-C3-C4 179°; O2-C3-C4-C5 179°; C3-C4-C5-O6 0°; C4-C5-O7-N8 1°; C5-O7-N8-C9 179° | 0.32 |
| 3 | C1-O2-C3-C4 -180°; O2-C3-C4-C5 180°; C3-C4-C5-O6 0°; C4-C5-O7-N8 180°; C5-O7-N8-C9 -179° | 0.57 |
| 4 | C1-O2-C3-C4 173°; O2-C3-C4-C5 -74°; C3-C4-C5-O6 -13°; C4-C5-O7-N8 3°; C5-O7-N8-C9 -179° | 0.61 |

### COCCC(=O)O/N=C/P(C)C

| conformer | shape | energy above the lowest (kcal/mol) |
| --- | --- | --- |
| 1 | C1-O2-C3-C4 173°; O2-C3-C4-C5 -70°; C3-C4-C5-O6 -36°; C4-C5-O7-N8 176°; C5-O7-N8-C9 175° | 0.00 |
| 2 | C1-O2-C3-C4 180°; O2-C3-C4-C5 -179°; C3-C4-C5-O6 3°; C4-C5-O7-N8 -178°; C5-O7-N8-C9 -178° | 0.22 |
| 3 | C1-O2-C3-C4 170°; O2-C3-C4-C5 -75°; C3-C4-C5-O6 -13°; C4-C5-O7-N8 3°; C5-O7-N8-C9 -179° | 0.88 |
| 4 | C1-O2-C3-C4 179°; O2-C3-C4-C5 180°; C3-C4-C5-O6 98°; C4-C5-O7-N8 1°; C5-O7-N8-C9 -178° | 1.40 |
| 5 | C1-O2-C3-C4 78°; O2-C3-C4-C5 177°; C3-C4-C5-O6 14°; C4-C5-O7-N8 -176°; C5-O7-N8-C9 -172° | 1.71 |